## Reaction thermochemistry (computed, gas phase, 298.15 K, ±0.6 kcal/mol)

reaction: type, heat of reaction (kcal/mol)
- CC(C)Oc1nnno1 + ClCl → CC(C)(Cl)Oc1nnno1 + Cl: chlorination of a saturated carbon, -27.5
- CC(C)Oc1nnno1 + C → CC + CCOc1nnno1: exchange of groups with methane, 7.0
- CC(C)Oc1nnno1 + ClCl → CC(CCl)Oc1nnno1 + Cl: chlorination of a saturated carbon, -25.8
- CC(=O)C=CC(C)(C)C + O → CC(=O)C(O)CC(C)(C)C: addition of water to the C=C bond, -8.4
- CC(=O)C=CC(C)(C)C + O → CC(=O)CC(O)C(C)(C)C: addition of water to the C=C bond, -10.3
- CC(=O)C=CC(C)(C)C + BrBr → CC(=O)C(Br)C(Br)C(C)(C)C: addition of bromine to the C=C bond, -21.1
- CC(=O)C=CC(C)(C)C + [H][H] → CC(=O)CCC(C)(C)C: hydrogenation of the C=C bond, -26.3
- CC(=O)C=CC(C)(C)C + CN → CN=C(C)C=CC(C)(C)C + O: imine formation with methylamine, -0.3
- CC(=O)C=CC(C)(C)C + C=CC=C → CC(=O)C1CC=CCC1C(C)(C)C: Diels-Alder reaction with 1,3-butadiene, -31.4
- CC(=O)C=CC(C)(C)C + CO → COC(C)(O)C=CC(C)(C)C: addition of methanol to the carbonyl group, -6.3
- CC(=O)C=CC(C)(C)C + NO → CC(C=CC(C)(C)C)=NO + O: oxime formation, -11.6
- C#CCC(=O)NCSC + [H][H] → C=CCC(=O)NCSC: hydrogenation of the C#C bond to C=C, -40.0
- C#CCC(=O)NCSC + C → C#CCC + CSCNC=O: exchange of groups with methane, 8.9
- C#CCC(=O)NCSC + ClCl → C#CC(Cl)C(=O)NCSC + Cl: chlorination of a saturated carbon, -22.8
- C#CCC(=O)NCSC + OO → C#CCC(=O)NCS(C)=O + O: oxidation of the sulfur atom with hydrogen peroxide, -52.5
- C#CCC(=O)NCSC + C → C#CC + CSCNC(C)=O: exchange of groups with methane, 2.0
- C#CCC(=O)NCSC + ClCl → C#CCC(=O)NCSCCl + Cl: chlorination of a saturated carbon, -26.7
- C#CCC(=O)NCSC + O → C#CCC(=O)O + CSCN: hydrolysis of the C(=O)-N bond, 8.9
- FC1CCN(F)C1 + ClCl → FN1CCC(F)(Cl)C1 + Cl: chlorination of a saturated carbon, -29.9
- FC1CCN(F)C1 + ClCl → FC1CC(Cl)N(F)C1 + Cl: chlorination of a saturated carbon, -27.4